Electron affinities of radicals, computed (gas phase, 298.15 K, ±0.5 kcal/mol)

| radical | anion | electron affinity (kcal/mol) |
| --- | --- | --- |
| O=CC1CCCC([S])O1 | O=CC1CCCC([S-])O1 | 60.6 |